**Bond lengths and angles of C[C@]1(/N=C\c2cn[nH]n2)C[C@H]2CCCCO[C@H]21, computed (isolated molecules, atoms numbered as in the SMILES, hydrogens last)**

bond: length (Å)
C1-C2: 1.521
C2-N3: 1.444
N3=C4: 1.272
C4-C5: 1.471
C5:C6: 1.406
C6:N7: 1.330
N7:N8: 1.323
N8:N9: 1.321
C2-C10: 1.545
C10-C11: 1.545
C11-C12: 1.518
C12-C13: 1.531
C13-C14: 1.527
C14-C15: 1.519
C15-O16: 1.419
O16-C17: 1.408
C17-C2: 1.561
N9:C5: 1.337
C17-C11: 1.550
C1-H18: 1.091
C1-H19: 1.090
C1-H20: 1.088
C4-H21: 1.089
C6-H22: 1.075
N8-H23: 1.004
C10-H24: 1.089
C10-H25: 1.089
C11-H26: 1.092
C12-H27: 1.092
C12-H28: 1.092
C13-H29: 1.091
C13-H30: 1.095
C14-H31: 1.094
C14-H32: 1.092
C15-H33: 1.097
C15-H34: 1.091
C17-H35: 1.093

angle: value (degrees)
C1-C2-N3: 109.8
C1-C2-C10: 111.4
C1-C2-C17: 111.8
N3-C2-C10: 113.0
N3-C2-C17: 120.7
C10-C2-C17: 88.4
C2-N3-C4: 123.6
N3-C4-C5: 131.7
C4-C5-C6: 126.0
C4-C5-N9: 126.1
C6-C5-N9: 107.9
C5-C6-N7: 109.2
C6-N7-N8: 102.8
N7-N8-N9: 116.9